## Enthalpies of isomers, calculated (isolated molecules, 298.15 K)

### C5H9NO3S2 (±0.9 kJ/mol)

isomer	ΔH relative to the lowest isomer listed (kJ/mol)
CS/C=N/C(=O)CS(C)(=O)=O	0
CS/C=N\C(=O)CS(C)(=O)=O	14

### C10H6N2O (±2 kJ/mol)

isomer	ΔH relative to the lowest isomer listed (kJ/mol)
c1cc2ncc3cocc3c2cn1	0
c1cc2c(ccc3oncc32)cn1	28
c1ccc2c(c1)ncc1nocc12	63
N#Cc1cc(-c2ccccc2)no1	99
C(#Cc1cocn1)c1cccnc1	144
c1ccc2cc3nonc3cc2c1	167

### C14H22N2O (±1.1 kJ/mol)

isomer	ΔH relative to the lowest isomer listed (kJ/mol)
CN(C)[C@H]1CCCC[C@H](Oc2cccnc2)C1	0
CN(C)[C@H]1CCCC[C@@H](Oc2cccnc2)C1	1

### C10H12ClNO (±2 kJ/mol)

isomer	ΔH relative to the lowest isomer listed (kJ/mol)
CC[C@H](Cl)NC(=O)c1ccccc1	0
Cl[C@H]1CN(c2ccccc2)CCO1	117
ClN1CCO[C@H](c2ccccc2)C1	207

### C10H19O2P (±1 kJ/mol)

isomer	ΔH relative to the lowest isomer listed (kJ/mol)
CP(C)[C@H]1C(=O)OC[C@@H]1C(C)(C)C	0
CP(C)[C@H]1C(=O)OC[C@H]1C(C)(C)C	14

### C7H7F3O (±0.9 kJ/mol)

isomer	ΔH relative to the lowest isomer listed (kJ/mol)
C#C[C@H]1C[C@H](C(F)(F)F)CO1	0
C#C[C@H]1C[C@@H](C(F)(F)F)CO1	3

### C9H10F2N4O2 (±3 kJ/mol)

isomer	ΔH relative to the lowest isomer listed (kJ/mol)
O=C(O)[C@H]1CCCN(C(F)F)c2ncnnc21	0
COc1[nH]ccc1[C@](O)(c1ncn[nH]1)C(F)F	56

### C18H26FN3OSi (±1.4 kJ/mol)

isomer	ΔH relative to the lowest isomer listed (kJ/mol)
Cc1c[nH]c([Si@](CCN)(CCc2ccccc2)[C@H](C)F)c1C(N)=O	0
Cc1c[nH]c([Si@](CCN)(CCc2ccccc2)[C@@H](C)F)c1C(N)=O	8